**Calculated proton affinities (isolated molecules, 298.15 K, from a machine-learned potential, ±2 kJ/mol)**

CC(=O)c1cccc(C=CCC(N)=O)c1

ion formed: atom, proton affinity (kJ/mol)
CC(=O)c1cccc(C=CCC(N)=[OH+])c1: O, 913.8
CC(=[OH+])c1cccc(C=CCC(N)=O)c1: O, 894.0

CC(=O)c1cccc(C=CCC2CC2)c1

CC(=[OH+])c1cccc(C=CCC2CC2)c1: O, 871.9

CC(=O)c1cccc(C=CCC=O)c1

CC(=[OH+])c1cccc(C=CCC=O)c1: O, 877.3

CC(=O)c1cccc(C=CCCN)c1

CC(=O)c1cccc(C=CCC[NH3+])c1: N, 934.9
CC(=[OH+])c1cccc(C=CCCN)c1: O, 873.5